**Conformers (computed, isolated molecules, atoms numbered as in the SMILES, hydrogens last, machine-learned potential, ±0.4 kJ/mol)**

C[S@@](=O)[C@H]1C[C@@H]1c1ccc(N)cc1

conformer	shape	relative energy (kJ/mol)
1	C1-S2-C4-C5 -147°; C5-C6-C7-C8 35°; C9-C10-N11-H23 155°	0.0
2	C1-S2-C4-C5 -147°; C5-C6-C7-C8 50°; C9-C10-N11-H23 156°	0.2
3	C1-S2-C4-C5 93°; C5-C6-C7-C8 48°; C9-C10-N11-H23 27°	3.1
4	C1-S2-C4-C5 91°; C5-C6-C7-C8 2°; C9-C10-N11-H23 -157°	6.0

C[S@@](=O)[C@H]1C[C@H]1c1ccc(N)cc1

conformer	shape	relative energy (kJ/mol)
1	C1-S2-C4-C5 89°; C5-C6-C7-C8 136°; C9-C10-N11-H23 -27°	0.0
2	C1-S2-C4-C5 88°; C5-C6-C7-C8 135°; C9-C10-N11-H23 156°	0.4
3	C1-S2-C4-C5 -132°; C5-C6-C7-C8 -172°; C9-C10-N11-H23 28°	5.4
4	C1-S2-C4-C5 -133°; C5-C6-C7-C8 -173°; C9-C10-N11-H23 -157°	5.4

C[S@@](=O)[C@@H]1C[C@H]1c1ccccc1

conformer	shape	relative energy (kJ/mol)
1	C1-S2-C4-C5 -79°; C5-C6-C7-C8 -48°	0.0
2	C1-S2-C4-C5 161°; C5-C6-C7-C8 125°	5.8

C[S@@](=O)[C@H]1C[C@H]1c1ccccc1

conformer	shape	relative energy (kJ/mol)
1	C1-S2-C4-C5 89°; C5-C6-C7-C8 136°	0.0
2	C1-S2-C4-C5 -133°; C5-C6-C7-C8 -172°	4.5
3	C1-S2-C4-C5 -12°; C5-C6-C7-C8 138°	14.1

C[S@@](=O)[C@@H]1C[C@@H]1c1cccs1

conformer	shape	relative energy (kJ/mol)
1	C1-S2-C4-C5 161°; C5-C6-C7-C8 14°	0.0
2	C1-S2-C4-C5 155°; C5-C6-C7-C8 -170°	1.6
3	C1-S2-C4-C5 23°; C5-C6-C7-C8 -133°	11.7
4	C1-S2-C4-C5 25°; C5-C6-C7-C8 40°	16.8

C[S@@](=O)[C@@H]1C[C@H]1c1cccs1

conformer	shape	relative energy (kJ/mol)
1	C1-S2-C4-C5 -80°; C5-C6-C7-C8 -27°	0.0
2	C1-S2-C4-C5 -79°; C5-C6-C7-C8 126°	1.5
3	C1-S2-C4-C5 159°; C5-C6-C7-C8 -26°	4.8
4	C1-S2-C4-C5 157°; C5-C6-C7-C8 100°	6.3